**Computed geometry (gas phase, Å, at the energy minimum)**

42
C11H21BrN4O3SSi
H 0.2989 0.9148 0.7939
H -2.2578 2.3798 3.0838
H -2.2706 -1.2857 -1.2095
H -0.9092 -2.3929 -1.3633
H -2.5006 0.1356 0.9107
N -0.6751 1.0320 0.5333
H -2.6647 -1.8712 3.6075
S 0.5264 -0.8659 -3.9717
C -2.4236 1.4603 3.6462
C 1.9820 0.0786 -3.6528
C 0.4847 0.6298 3.4177
H 2.2775 0.0382 2.8684
C 3.3108 -0.3859 -3.6447
H -2.2579 1.6722 4.7036
H 0.6972 0.4618 4.4787
H 3.6685 -1.3874 -3.7908
C 4.0367 0.7534 -3.3952
H 0.6130 1.6999 3.2247
O 0.8325 -2.1842 -3.5251
C -1.6660 -1.5137 3.8633
N 3.1615 1.7758 -3.2687
N -0.6001 -0.2445 -2.9955
Si -1.2923 0.1130 3.0283
H -1.7269 -2.2046 1.0218
H 3.3731 2.7377 -3.0718
H -1.6185 -1.4124 4.9487
C -1.2239 -1.4423 -0.9325
Br 5.8635 1.0254 -3.2126
C -1.0844 -1.4360 0.5874
O 1.3773 -0.1410 2.5923
C -0.7776 1.0267 -0.9181
N 1.8882 1.3836 -3.4208
C -0.4019 -0.3162 -1.5394
H 0.6588 -0.4989 -1.3342
H -0.9412 0.6390 -3.3510
H -1.8139 1.2592 -1.1872
H -0.9486 -2.2788 3.5647
O 0.1166 -0.6035 -5.3091
C -1.4459 -0.0584 1.1537
H -3.4696 1.1754 3.5261
H -0.0561 -1.6809 0.8683
H -0.1409 1.8120 -1.3291

Structure: C[Si](C)(CO)[C@@H]1CC[C@@H](NS(=O)(=O)c2cc(Br)[nH]n2)CN1

38
C10H24N2OSi
H 0.6565 -0.0381 1.1102
C -2.6623 0.7230 -0.0133
H 3.1418 -3.3543 0.4850
N 0.3518 0.7828 -0.7942
C 0.2146 2.0899 -0.1466
H -0.7029 3.2432 1.3854
H 0.5938 -2.9460 -2.0223
H 4.1991 -0.8690 -1.0342
H 2.2814 -2.7996 -2.5111
N -3.0792 2.4583 1.7410
C -0.9105 -1.1807 0.1743
H 2.5158 -2.3156 1.7631
Si 1.8610 -1.4635 -0.4773
H -3.7542 0.6940 -0.0422
H -1.1621 -1.5095 -0.8409
C -2.2829 2.0964 0.5647
H -0.3839 0.6489 -1.4718
C 2.2778 -2.7666 0.7985
H 1.1607 -1.4876 -2.8491
H -4.0664 2.3637 1.5371
H -0.5991 1.5483 1.7746
H 0.0183 2.8181 -0.9367
H -0.7272 -2.0966 0.7446
C 0.4039 -0.3991 0.1069
H -2.8814 1.8195 2.5026
C 1.4275 -2.2485 -2.1148
H 3.6064 0.1605 0.2508
H 1.1914 2.3476 0.2706
C -0.8207 2.2446 0.9613
C -2.1414 -0.4908 0.7700
H 1.4481 -3.4586 0.9497
H -1.9365 -0.2097 1.8071
H 2.1392 0.9312 -1.6067
H -2.9314 -1.2417 0.8214
O 3.0787 0.7045 -1.6953
C 3.3253 -0.2990 -0.7072
H -2.3469 0.6517 -1.0568
H -2.5039 2.8485 -0.1986

Structure: C[Si](C)(CO)[C@@H]1CCC[C@@H](N)CCN1

38
C10H24N2OSi
H -0.5536 3.2018 1.1005
H 0.2470 4.3712 0.0568
H -3.2394 -0.8361 -0.7766
H -0.6801 -3.3092 2.3927
H -0.6966 -0.2781 1.4755
H -0.6293 -3.9446 0.0628
H 0.2513 2.3287 -3.0124
C 0.7706 -2.4125 0.4005
H -2.1704 -3.2078 1.7623
H -2.4446 -2.9465 -0.7861
H -1.9912 1.2347 -0.2972
C -0.0078 0.3794 -0.3490
C -2.2605 -0.8840 -0.2955
H 3.1038 1.2586 0.0089
H -1.1041 -2.1821 -1.5954
C -0.2773 3.4145 0.0671
H -1.1912 3.5271 -0.5173
H 1.6520 3.3081 -2.5901
N 0.1932 -0.0193 1.0685
H 1.4507 1.2982 1.8676
C 2.4278 2.0459 0.3731
C -1.4874 0.3656 -0.7291
C 1.1721 2.3420 -2.4268
H 1.8323 1.5707 -2.8268
O 2.1995 1.9092 1.7784
C -1.6269 -2.2364 -0.6363
H 1.3946 -3.2158 0.8039
H -2.4628 -0.8516 0.7762
C 1.0811 -1.1668 1.2364
N -1.2490 -2.7882 1.7365
C -0.6825 -2.8976 0.3877
H 2.1044 -0.8520 1.0163
H 1.0599 -1.4251 2.2951
H -1.5592 0.4774 -1.8147
H 0.4995 -0.3483 -0.9932
H 1.0948 -2.2850 -0.6337
H 2.9599 2.9892 0.2235
Si 0.8192 2.0645 -0.6102

Structure: C[Si](C)(CO)[C@@H]1CCC[C@H](N)CCN1

47
C13H26BFO5Si
H -1.8810 -3.0532 2.4996
H -0.4139 -0.7566 -3.4648
O 1.3484 3.3649 -0.8786
H -4.1258 2.0956 -1.0607
C -1.1968 -2.9614 1.6576
C 1.8518 2.1912 1.3137
H 2.1148 -2.0983 1.2269
F 2.2929 0.0352 2.1429
C -0.8618 0.0368 -2.8643
B 0.9092 3.0346 0.3650
C -0.9277 -1.7425 -0.3459
C 1.8151 0.6942 0.9881
H 4.6966 1.0501 0.1359
C 3.3500 2.4744 1.1137
C -3.2822 -1.7534 -2.2632
H 0.0191 0.7740 -0.1027
H 1.0742 -1.2445 -0.9138
H -1.2113 -3.9037 1.0937
H 1.5561 2.3208 2.3556
C -2.8088 0.7228 -0.5807
O 2.7177 0.4922 -0.0310
H -2.0898 1.4289 -0.1556
O -1.7191 -1.9258 0.8356
H 1.2010 -3.2930 0.3171
C 0.4963 -1.3006 0.0117
C 3.7266 1.5186 -0.0168
Si -1.9573 -0.6705 -1.5276
C 0.4716 0.1000 0.6273
H -0.8336 -2.7234 -0.8452
H -0.0510 0.6443 -2.4592
O -0.3419 3.4511 0.7287
H 0.6923 3.8613 -1.3736
H -0.1636 0.1201 1.5143
H -0.5858 3.1881 1.6161
H 0.6017 -3.5043 2.6866
H -2.8515 -2.5266 -2.9008
O -3.6696 1.3891 -1.5199
H -3.9730 -1.1593 -2.8611
H 3.5584 3.5078 0.8475
H -3.8512 -2.2441 -1.4725
C 1.1130 -2.3780 0.9107
C 0.2190 -2.6569 2.1147
H 3.8981 2.2283 2.0205
H -3.3829 0.2961 0.2477
H 3.7030 2.0051 -0.9892
H -1.4558 0.6658 -3.5286
H 0.2083 -1.7953 2.7843

Structure: C[Si](C)(CO)[C@@H]1OCCC[C@@H]1C[C@@]1(F)OCC[C@H]1B(O)O